Conformers, calculated (gas phase, atoms numbered as in the SMILES, hydrogens last, ±0.1 kcal/mol)

CCc1cccc2cc(SC)[nH]c12

conformer  shape                                 ΔE (kcal/mol)
1          C1-C2-C3-C4 102°; C8-C9-S10-C11 98°   0.00
2          C1-C2-C3-C4 -104°; C8-C9-S10-C11 95°  0.00
3          C1-C2-C3-C4 -101°; C8-C9-S10-C11 1°   0.54
4          C1-C2-C3-C4 -103°; C8-C9-S10-C11 -9°  0.58

CN(C)c1cc2cccc(O)c2[nH]1

conformer  shape                                 ΔE (kcal/mol)
1          C1-N2-C4-C5 129°; C9-C10-O11-H24 -1°  0.00
2          C1-N2-C4-C5 1°; C9-C10-O11-H24 150°   2.61

CN(C)c1cccc2cc(Br)[nH]c12

conformer  shape             ΔE (kcal/mol)
1          C1-N2-C4-C5 110°  0.00
2          C1-N2-C4-C5 63°   1.32
3          C1-N2-C4-C5 115°  4.11
4          C1-N2-C4-C5 76°   4.21

CN(C)c1cccc2cc(C(=O)O)[nH]c12

conformer  shape                                                          ΔE (kcal/mol)
1          C1-N2-C4-C5 -112°; C9-C10-C11-O12 -180°; C10-C11-O13-H26 180°  0.00
2          C1-N2-C4-C5 -16°; C9-C10-C11-O12 -1°; C10-C11-O13-H26 -180°    1.24
3          C1-N2-C4-C5 63°; C9-C10-C11-O12 -1°; C10-C11-O13-H26 -180°     2.79
4          C1-N2-C4-C5 118°; C9-C10-C11-O12 180°; C10-C11-O13-H26 180°    3.96